Bond strengths (calculated, isolated molecules, 298.15 K, machine-learned potential, ±1.8 kJ/mol)

**N#CC[SiH2]CF**

bond	radicals formed	bond dissociation enthalpy (kJ/mol)
C-C	[C]#N + [CH2][SiH2]CF	502.0
C-Si	[CH2]C#N + FC[SiH2]	347.8
C-Si	N#CC[SiH2] + [CH2]F	355.4
C-F	[CH2][SiH2]CC#N + [F]	433.8
C-H	N#C[CH][SiH2]CF + [H]	392.3
Si-H	N#CC[SiH]CF + [H]	392.0
C-H	N#CC[SiH2][CH]F + [H]	398.3

**N#C[SiH2]CC(=O)O**

bond	radicals formed	bond dissociation enthalpy (kJ/mol)
C-Si	[C]#N + O=C(O)C[SiH2]	514.9
C-Si	N#C[SiH2] + [CH2]C(=O)O	355.3
C-C	[CH2][SiH2]C#N + O=[C]O	381.4
C-O	N#C[SiH2]C[C]=O + [OH]	459.4
Si-H	N#C[SiH]CC(=O)O + [H]	390.0
C-H	N#C[SiH2][CH]C(=O)O + [H]	404.0
O-H	N#C[SiH2]CC([O])=O + [H]	464.5

**N#C[SiH2]CCN**

bond	radicals formed	bond dissociation enthalpy (kJ/mol)
C-Si	[C]#N + NCC[SiH2]	525.2
C-Si	N#C[SiH2] + [CH2]CN	377.6
C-C	[CH2][SiH2]C#N + [CH2]N	343.5
C-N	[CH2]C[SiH2]C#N + [NH2]	357.5
Si-H	N#C[SiH]CCN + [H]	386.9
C-H	N#C[SiH2][CH]CN + [H]	407.6
C-H	N#C[SiH2]C[CH]N + [H]	385.6
N-H	N#C[SiH2]CC[NH] + [H]	421.9

**N#C[SiH2]CCO**

bond	radicals formed	bond dissociation enthalpy (kJ/mol)
C-Si	[C]#N + OCC[SiH2]	521.6
C-Si	N#C[SiH2] + [CH2]CO	373.6
C-C	[CH2][SiH2]C#N + [CH2]O	357.7
C-O	[CH2]C[SiH2]C#N + [OH]	389.5
Si-H	N#C[SiH]CCO + [H]	387.4
C-H	N#C[SiH2][CH]CO + [H]	410.2
C-H	N#C[SiH2]C[CH]O + [H]	394.6
O-H	N#C[SiH2]CC[O] + [H]	444.8

**NC[SiH2]CC=O**

bond	radicals formed	bond dissociation enthalpy (kJ/mol)
C-N	[NH2] + [CH2][SiH2]CC=O	337.9
C-Si	[CH2]N + O=CC[SiH2]	329.2
C-Si	NC[SiH2] + [CH2]C=O	352.3
C-C	[CH2][SiH2]CN + [CH]=O	350.9
N-H	[NH]C[SiH2]CC=O + [H]	404.3
C-H	N[CH][SiH2]CC=O + [H]	352.4
Si-H	NC[SiH]CC=O + [H]	387.8
C-H	NC[SiH2][CH]C=O + [H]	393.3
C-H	NC[SiH2]C[C]=O + [H]	374.9

**O=CC[SiH2]O**

bond	radicals formed	bond dissociation enthalpy (kJ/mol)
C-C	[CH]=O + [CH2][SiH2]O	352.3
C-Si	[CH2]C=O + O[SiH2]	359.6
O-Si	O=CC[SiH2] + [OH]	538.0
C-H	O=[C]C[SiH2]O + [H]	373.5
C-H	O=C[CH][SiH2]O + [H]	390.5
Si-H	O=CC[SiH]O + [H]	391.9
O-H	[O][SiH2]CC=O + [H]	510.0